Conformers (calculated, isolated molecules, atoms numbered as in the SMILES, hydrogens last, ±0.4 kJ/mol)

CC(C)CC(=O)O[C@H](C)Cc1ccc(Cl)cc1

conformer	shape	energy above the lowest (kJ/mol)
1	C1-C2-C4-C5 -61°; C2-C4-C5-O6 -62°; C4-C5-O7-C8 -174°; C5-O7-C8-C9 -89°; O7-C8-C10-C11 -59°	0.00
2	C1-C2-C4-C5 173°; C2-C4-C5-O6 -50°; C4-C5-O7-C8 180°; C5-O7-C8-C9 -120°; O7-C8-C10-C11 -58°	1.26
3	C1-C2-C4-C5 -66°; C2-C4-C5-O6 -23°; C4-C5-O7-C8 178°; C5-O7-C8-C9 -156°; O7-C8-C10-C11 -171°	2.74
4	C1-C2-C4-C5 57°; C2-C4-C5-O6 -125°; C4-C5-O7-C8 -180°; C5-O7-C8-C9 -159°; O7-C8-C10-C11 -169°	3.52
5	C1-C2-C4-C5 171°; C2-C4-C5-O6 -22°; C4-C5-O7-C8 177°; C5-O7-C8-C9 -81°; O7-C8-C10-C11 -174°	5.90

CC(C)CC(=O)O[C@H](C)Cc1ccncc1

conformer	shape	energy above the lowest (kJ/mol)
1	C1-C2-C4-C5 180°; C2-C4-C5-O6 -122°; C4-C5-O7-C8 -175°; C5-O7-C8-C9 -89°; O7-C8-C10-C11 -59°	0.00
2	C1-C2-C4-C5 -62°; C2-C4-C5-O6 -63°; C4-C5-O7-C8 -175°; C5-O7-C8-C9 -89°; O7-C8-C10-C11 -60°	1.74
3	C1-C2-C4-C5 -171°; C2-C4-C5-O6 25°; C4-C5-O7-C8 -177°; C5-O7-C8-C9 -158°; O7-C8-C10-C11 -169°	4.22
4	C1-C2-C4-C5 -57°; C2-C4-C5-O6 118°; C4-C5-O7-C8 179°; C5-O7-C8-C9 -157°; O7-C8-C10-C11 -170°	5.34
5	C1-C2-C4-C5 66°; C2-C4-C5-O6 -77°; C4-C5-O7-C8 -177°; C5-O7-C8-C9 -85°; O7-C8-C10-C11 -61°	5.36

CC(C)C[C@H](C)OC(=O)C[C@H]1CO1

conformer	shape	energy above the lowest (kJ/mol)
1	C1-C2-C4-C5 -178°; C2-C4-C5-C6 178°; C4-C5-O7-C8 -150°; C5-O7-C8-O9 -4°; O7-C8-C10-C11 -36°	0.00
2	C1-C2-C4-C5 60°; C2-C4-C5-C6 179°; C4-C5-O7-C8 -153°; C5-O7-C8-O9 0°; O7-C8-C10-C11 -174°	0.50
3	C1-C2-C4-C5 -178°; C2-C4-C5-C6 179°; C4-C5-O7-C8 -151°; C5-O7-C8-O9 2°; O7-C8-C10-C11 -165°	0.63
4	C1-C2-C4-C5 -58°; C2-C4-C5-C6 -60°; C4-C5-O7-C8 -155°; C5-O7-C8-O9 0°; O7-C8-C10-C11 180°	3.63
5	C1-C2-C4-C5 179°; C2-C4-C5-C6 -61°; C4-C5-O7-C8 -155°; C5-O7-C8-O9 1°; O7-C8-C10-C11 -51°	6.53

CC(C)C[C@H](C)OC(=O)C[C@@H]1CO1

conformer	shape	energy above the lowest (kJ/mol)
1	C1-C2-C4-C5 179°; C2-C4-C5-C6 177°; C4-C5-O7-C8 -147°; C5-O7-C8-O9 -1°; O7-C8-C10-C11 -128°	0.00
2	C1-C2-C4-C5 -176°; C2-C4-C5-C6 179°; C4-C5-O7-C8 -124°; C5-O7-C8-O9 1°; O7-C8-C10-C11 180°	0.96
3	C1-C2-C4-C5 -58°; C2-C4-C5-C6 -61°; C4-C5-O7-C8 -83°; C5-O7-C8-O9 0°; O7-C8-C10-C11 -180°	2.62
4	C1-C2-C4-C5 -58°; C2-C4-C5-C6 -63°; C4-C5-O7-C8 -84°; C5-O7-C8-O9 -1°; O7-C8-C10-C11 -159°	2.83
5	C1-C2-C4-C5 -58°; C2-C4-C5-C6 -60°; C4-C5-O7-C8 -156°; C5-O7-C8-O9 1°; O7-C8-C10-C11 -158°	3.22

CC(C)C[C@H](C)OC(=O)CCC(=O)O

conformer	shape	energy above the lowest (kJ/mol)
1	C1-C2-C4-C5 59°; C2-C4-C5-C6 179°; C4-C5-O7-C8 -154°; C5-O7-C8-O9 2°; O7-C8-C10-C11 166°	0.00
2	C1-C2-C4-C5 -180°; C2-C4-C5-C6 177°; C4-C5-O7-C8 -153°; C5-O7-C8-O9 -1°; O7-C8-C10-C11 -66°	7.95
3	C1-C2-C4-C5 -57°; C2-C4-C5-C6 -62°; C4-C5-O7-C8 -84°; C5-O7-C8-O9 -1°; O7-C8-C10-C11 172°	9.59
4	C1-C2-C4-C5 64°; C2-C4-C5-C6 48°; C4-C5-O7-C8 -80°; C5-O7-C8-O9 -2°; O7-C8-C10-C11 171°	10.94
5	C1-C2-C4-C5 179°; C2-C4-C5-C6 -63°; C4-C5-O7-C8 -83°; C5-O7-C8-O9 -1°; O7-C8-C10-C11 -87°	11.31

CC(C)C[C@H](C)OC(=O)CCO

conformer	shape	energy above the lowest (kJ/mol)
1	C1-C2-C4-C5 180°; C2-C4-C5-C6 -60°; C4-C5-O7-C8 -156°; C5-O7-C8-O9 -1°; O7-C8-C10-C11 169°; hydrogen bond O12-H···O9 2.12 Å	0.00
2	C1-C2-C4-C5 59°; C2-C4-C5-C6 -168°; C4-C5-O7-C8 -153°; C5-O7-C8-O9 1°; O7-C8-C10-C11 -171°; hydrogen bond O12-H···O9 2.13 Å	4.71
3	C1-C2-C4-C5 61°; C2-C4-C5-C6 -101°; C4-C5-O7-C8 -77°; C5-O7-C8-O9 1°; O7-C8-C10-C11 -172°; hydrogen bond O12-H···O9 2.13 Å	5.59
4	C1-C2-C4-C5 179°; C2-C4-C5-C6 91°; C4-C5-O7-C8 -72°; C5-O7-C8-O9 -2°; O7-C8-C10-C11 172°; hydrogen bond O12-H···O9 2.13 Å	8.43
5	C1-C2-C4-C5 -59°; C2-C4-C5-C6 90°; C4-C5-O7-C8 -73°; C5-O7-C8-O9 0°; O7-C8-C10-C11 -172°; hydrogen bond O12-H···O9 2.14 Å	8.78